Distorted molecules, computed positions (Å), displacements from the relaxed shape (Å), forces (kJ/mol/Å, ±0.9) and work on the way back, half of force times distance (kJ/mol). Atoms in the order of the SMILES, hydrogens last

N#CC[C@H](O)CC(=O)CCF:

N1: at (0.006, -0.292, -3.883); moved by (0.022, 0.002, 0.003); force (-37.7, 86.9, 53.5); work (0.2)
C2: at (-0.251, 0.621, -3.205); moved by (-0.028, 0.027, -0.029); force (58.9, -71.0, -16.6); work (1.5)
C3: at (-0.452, 1.722, -2.238); moved by (0.020, 0.032, 0.006); force (-174.2, -194.4, -83.6); work (5.1)
C4: at (-0.768, 1.198, -0.862); moved by (0.023, 0.006, -0.024); force (-84.5, 10.8, 109.3); work (2.3)
O5: at (-1.014, 2.399, -0.070); moved by (-0.016, 0.037, 0.006); force (64.6, -75.3, -163.6); work (2.4)
C6: at (0.353, 0.335, -0.268); moved by (0.021, -0.007, -0.001); force (-77.1, 49.5, -36.7); work (1.0)
C7: at (0.045, -0.108, 1.129); moved by (-0.022, -0.007, -0.019); force (15.5, 14.8, 30.6); work (0.5)
O8: at (-0.915, 0.308, 1.761); moved by (-0.019, 0.023, -0.018); force (59.7, -46.0, -32.1); work (0.8)
C9: at (1.037, -1.115, 1.713); moved by (-0.005, -0.036, -0.058); force (-77.2, 222.6, 299.6); work (12.5)
C10: at (0.349, -2.395, 1.981); moved by (0.000, 0.005, -0.040); force (-53.0, -84.2, 192.2); work (4.1)
F11: at (-0.032, -2.940, 0.802); moved by (0.019, -0.007, 0.000); force (-53.2, -52.4, -118.3); work (0.3)
H12: at (0.381, 2.328, -2.247); moved by (-0.026, -0.007, -0.043); force (178.8, 131.7, 12.9); work (3.1)
H13: at (-1.300, 2.279, -2.591); moved by (0.007, -0.010, 0.013); force (-34.0, 47.2, -5.1); work (0.4)
H14: at (-1.711, 0.573, -0.877); moved by (-0.008, -0.017, -0.007); force (90.1, 63.6, -11.7); work (0.9)
H15: at (-1.299, 2.063, 0.762); moved by (-0.033, 0.000, -0.038); force (-33.7, -30.4, 109.8); work (1.5)
H16: at (1.295, 0.875, -0.290); moved by (0.021, -0.026, -0.019); force (22.9, 13.2, 16.3); work (0.1)
H17: at (0.505, -0.560, -0.868); moved by (0.009, -0.005, 0.004); force (-1.6, -15.7, -14.6); work (0.0)
H18: at (1.335, -0.661, 2.762); moved by (-0.031, 0.008, 0.035); force (-37.5, -84.9, -189.8); work (3.1)
H19: at (1.902, -1.219, 1.122); moved by (-0.010, 0.012, -0.013); force (92.2, -19.4, -72.4); work (0.1)
H20: at (-0.573, -2.258, 2.631); moved by (-0.032, 0.003, -0.001); force (108.5, -3.9, -75.0); work (1.7)
H21: at (1.023, -3.125, 2.464); moved by (0.004, -0.008, -0.028); force (-27.5, 37.4, -4.7); work (0.1)

Sum of the work: 41.7 kJ/mol. Energy above the relaxed shape: 42.2 kJ/mol

CSc1ccc(C(=O)O)o1:

C1: at (2.818, 1.131, 0.663); moved by (0.029, 0.002, -0.041); force (-180.4, -35.7, 127.5); work (5.3)
S2: at (2.519, 0.713, -1.014); moved by (0.074, 0.066, -0.010); force (-152.4, -75.9, -71.3); work (7.8)
C3: at (0.744, 0.352, -0.846); moved by (-0.002, 0.022, 0.033); force (431.4, 172.7, -162.1); work (1.2)
C4: at (-0.220, 0.741, -1.657); moved by (0.074, 0.049, 0.029); force (-269.6, 61.1, -234.0); work (11.9)
C5: at (-1.384, 0.070, -1.154); moved by (0.066, 0.008, -0.006); force (-286.0, 64.8, -164.4); work (8.7)
C6: at (-1.032, -0.599, -0.067); moved by (-0.003, 0.022, -0.019); force (164.5, -173.9, 236.1); work (4.4)
C7: at (-1.710, -1.460, 0.998); moved by (0.026, -0.048, 0.042); force (-157.8, 310.9, -467.5); work (19.3)
O8: at (-1.235, -1.917, 1.957); moved by (0.004, -0.009, 0.024); force (55.7, -116.8, 183.1); work (-2.8)
O9: at (-3.092, -1.486, 0.612); moved by (-0.046, 0.033, -0.036); force (221.8, -85.1, 190.7); work (9.9)
O10: at (0.368, -0.434, 0.082); moved by (0.056, 0.044, -0.042); force (-183.7, -204.6, 277.6); work (15.5)
H11: at (3.824, 1.387, 0.749); moved by (-0.031, 0.048, 0.002); force (161.1, 22.5, 28.1); work (1.9)
H12: at (2.216, 1.995, 0.903); moved by (-0.013, -0.027, -0.064); force (-2.4, 37.9, 13.3); work (0.9)
H13: at (2.510, 0.344, 1.382); moved by (-0.042, 0.029, 0.001); force (50.9, 25.2, -59.3); work (0.7)
H14: at (-0.253, 1.335, -2.586); moved by (-0.025, -0.004, -0.043); force (53.0, -31.6, 94.8); work (2.6)
H15: at (-2.456, 0.063, -1.543); moved by (0.007, -0.052, -0.039); force (178.9, 23.5, 48.3); work (0.9)
H16: at (-3.385, -1.984, 1.394); moved by (0.056, 0.065, 0.042); force (-85.0, 4.8, -41.1); work (3.1)

Sum of the work: 91.4 kJ/mol. Energy above the relaxed shape: 91.7 kJ/mol